**Bond lengths and angles of CO/C=C\OC(C)=O, computed (isolated molecules, atoms numbered as in the SMILES, hydrogens last)**

bond: length (Å)
C1-O2: 1.417
O2-C3: 1.354
C3=C4: 1.331
C4-O5: 1.380
O5-C6: 1.358
C6-C7: 1.497
C6=O8: 1.201
C1-H9: 1.085
C1-H10: 1.091
C1-H11: 1.091
C3-H12: 1.082
C4-H13: 1.076
C7-H14: 1.084
C7-H15: 1.088
C7-H16: 1.088

angle: value (degrees)
C1-O2-C3: 113.6
O2-C3-C4: 122.9
C3-C4-O5: 119.9
C4-O5-C6: 116.5
O5-C6-C7: 110.1
O5-C6-O8: 123.8
C7-C6-O8: 126.1